## Electron affinities of radicals (calculated, isolated molecules, 298.15 K, ±0.6 kcal/mol)

radical: anion, electron affinity (kcal/mol)
- C[N]S(=O)(=O)c1cccc(C=O)c1: C[N-]S(=O)(=O)c1cccc(C=O)c1, 76.8
- [O]B(O)C1CCSC1: [O-]B(O)C1CCSC1, 76.9
- CSC(CO)[N]C(=O)c1ccccc1: CSC(CO)[N-]C(=O)c1ccccc1, 81.3